Geometry (calculated, isolated molecules, Å, at the energy minimum)

18
C6H9FO2
H 0.79 3.23 -1.06
C 0.63 -0.23 -0.73
F -0.97 -1.63 3.08
O -0.92 1.52 -0.28
H 2.13 2.06 -0.87
C -0.73 -0.80 2.00
H -1.09 -1.39 -1.43
O -0.16 -2.42 0.17
H 0.33 -0.55 2.01
C 1.13 2.22 -1.28
H -1.32 0.10 2.12
H 1.17 -0.44 -1.65
H -2.13 -1.88 0.73
C -1.11 -1.51 0.74
C 0.17 1.21 -0.72
C -0.48 -1.22 -0.55
H 1.37 -0.35 0.07
H 1.20 2.09 -2.36

Structure: CC(=O)C[C@H]1O[C@H]1CF